## Isomers (computed, gas phase, 298.15 K)

### C9H9FS (±0.02 eV)

isomer: ΔH relative to the lowest isomer listed (eV)
C#CC[C@H](F)Cc1cccs1: 1.578
F[C@H]1C[C@@H]1/C=C/c1cccs1: 1.401
FC/C=C/c1cccc(S)c1: 0.336
Fc1ccc(C/C=C\S)cc1: 0.334
C/C(S)=C/c1ccc(F)cc1: 0.129
Cc1ccc(CC(F)=S)cc1: 0.000

### C3H3FN2 (±0.007 eV)

N#CC/N=C/F: 0.051
N#CC/N=C\F: 0.000

### C15H22FNS (±0.012 eV)

F[C@H]1CCC[C@H](CCCc2ccncc2)CCS1: 0.029
F[C@H]1CCC[C@@H](CCCc2ccncc2)CCS1: 0.000

### C6H10N2S (±0.018 eV)

CCc1cc(SC)[nH]n1: 0.764
CC(C)Sc1cnc[nH]1: 0.271
CCc1c[nH]c(SC)n1: 0.220
CC(C)(C)c1cnsn1: 0.191
CC(C)c1nc(N)cs1: 0.000

### C5H8N2O (±0.008 eV)

N/C=C\C=N/[C@H]1CO1: 0.403
N/C=C/C=N\[C@H]1CO1: 0.301
N/C=C/C=N/[C@H]1CO1: 0.158
N/C=C\C=N\[C@H]1CO1: 0.000

### C9H16O3 (±0.01 eV)

CC(C)[C@H]1C(=O)OC[C@H]1CCO: 0.060
CC(C)[C@H]1C(=O)OC[C@@H]1CCO: 0.000

### C6H11NO2S (±0.009 eV)

C=CCC/N=C\S(C)(=O)=O: 0.190
C=CCC/N=C/S(C)(=O)=O: 0.000

### C9H10N4O3S (±0.012 eV)

CS(=O)(=O)C#Cc1cncc(NN)c1/C=N\O: 0.188
CS(=O)(=O)C#Cc1cncc(NN)c1/C=N/O: 0.000